Isomers (calculated, gas phase, 298.15 K)

**C4H8FNO3 (±0.4 kcal/mol)**

isomer: ΔH relative to the lowest isomer listed (kcal/mol)
COC[C@@H](NF)C(=O)O: 55.1
CON[C@@H](CF)C(=O)O: 44.0
CO[C@@H](N)C(=O)OCF: 16.6
NC[C@@H](O)C(=O)OCF: 7.3
O=C(NCF)OCCO: 0.0

**C13H16OS (±0.2 kcal/mol)**

CSC/C=C\C(=O)CCc1ccccc1: 0.4
CSC/C=C/C(=O)CCc1ccccc1: 0.0

**C12H25ClFN3Si (±0.3 kcal/mol)**

C[Si](C)(C)[C@@H]1NCNCC[C@@]2(F)CNC[C@H](Cl)[C@H]12: 3.8
C[Si](C)(C)[C@@H]1NCNCC[C@]2(F)CNC[C@@H](Cl)[C@@H]12: 2.6
C[Si](C)(C)[C@@H]1NCNCC[C@@]2(F)CNC[C@@H](Cl)[C@H]12: 2.5
C[Si](C)(C)[C@@H]1NCNCC[C@@]2(F)CNC[C@@H](Cl)[C@@H]12: 0.0

**C6H12FN (±0.18 kcal/mol)**

NC[C@@H]1CC[C@@H](F)C1: 0.1
NC[C@@H]1CC[C@H](F)C1: 0.0

**C8H7BrO3 (±0.2 kcal/mol)**

O=C1OC[C@@H](Br)[C@H]1c1ccco1: 0.4
O=C1OC[C@@H](Br)[C@@H]1c1ccco1: 0.0

**C12H19N5O3S2 (±0.3 kcal/mol)**

Cn1cc(S(=O)(=O)CNC(=O)N2CC[C@@H]3NCS[C@@H]3C2)cn1: 2.8
Cn1cc(S(=O)(=O)CNC(=O)N2CC[C@@H]3NCS[C@H]3C2)cn1: 0.0

**C8H13NO2 (±0.2 kcal/mol)**

C=C(C)/C(O)=C\C(=O)CCN: 13.4
C=C(C)/C(O)=C/C(=O)CCN: 0.0

**C7H9FO2 (±0.2 kcal/mol)**

C=C[C@@H](F)OC/C=C\C=O: 1.9
C=C[C@@H](F)OC/C=C/C=O: 0.0